Enthalpies of isomers (computed, gas phase, 298.15 K)

**C5H7NO3 (±1.7 kJ/mol)**

| isomer | ΔH relative to the lowest isomer listed (kJ/mol) |
| --- | --- |
| CC(=O)O[C@H](C#N)CO | 0 |
| NCC(=C=O)CC(=O)O | 12 |
| C=C[C@H](OC=N)C(=O)O | 29 |
| C[C@H](CC#N)C(=O)OO | 189 |
| C=C(/C=C/OC)[N+](=O)[O-] | 377 |
| C=COCC(=C)[N+](=O)[O-] | 384 |
| COCC#CC[N+](=O)[O-] | 467 |
| COCCC#C[N+](=O)[O-] | 519 |

**C15H22O6S (±1.3 kJ/mol)**

| isomer | ΔH relative to the lowest isomer listed (kJ/mol) |
| --- | --- |
| CC(C)(C=O)[C@]12S[C@H]1C[C@H](O)[C@H](C(=O)OCO)[C@H]2/C=C/CO | 0 |
| CC(C)(C=O)[C@]12S[C@H]1C[C@@H](O)[C@H](C(=O)OCO)[C@H]2/C=C/CO | 13 |
| CC(C)(C=O)[C@]12S[C@H]1C[C@H](O)[C@H](C(=O)OCO)[C@@H]2/C=C/CO | 19 |
| CC(C)(C=O)[C@]12S[C@H]1C[C@H](O)[C@H](C(=O)OCO)[C@@H]2/C=C\CO | 30 |

**C5H9BrN2O (±0.8 kJ/mol)**

| isomer | ΔH relative to the lowest isomer listed (kJ/mol) |
| --- | --- |
| CN(/C=C/Br)CC(N)=O | 0 |
| CN(/C=C\Br)CC(N)=O | 6 |

**C10H9F2N (±1 kJ/mol)**

| isomer | ΔH relative to the lowest isomer listed (kJ/mol) |
| --- | --- |
| FC/C=C/C=N/c1ccc(F)cc1 | 0 |
| FC/C=C\C=N\c1ccc(F)cc1 | 8 |
| FC/C=C/C=N\c1ccc(F)cc1 | 12 |
| FC/C=C\C=N/c1ccc(F)cc1 | 24 |

**C3H6OS (±1 kJ/mol)**

| isomer | ΔH relative to the lowest isomer listed (kJ/mol) |
| --- | --- |
| CCC(=O)S | 0 |
| CC(=O)CS | 26 |
| COCC=S | 153 |

**C17H19NO2 (±1.3 kJ/mol)**

| isomer | ΔH relative to the lowest isomer listed (kJ/mol) |
| --- | --- |
| NC(=O)[C@H]1CC[C@@H](Cc2ccc3cccc(O)c3c2)C1 | 0 |
| NC(=O)[C@H]1CC[C@H](Cc2ccc3cccc(O)c3c2)C1 | 11 |

**C9H12O3 (±0.9 kJ/mol)**

| isomer | ΔH relative to the lowest isomer listed (kJ/mol) |
| --- | --- |
| C=C[C@H]1C[C@H](C(=O)O)CCC1=O | 0 |
| C=C[C@H]1C[C@@H](C(=O)O)CCC1=O | 1 |

**C7H10O3S (±2 kJ/mol)**

| isomer | ΔH relative to the lowest isomer listed (kJ/mol) |
| --- | --- |
| CC(=O)CSC(=O)CC(C)=O | 0 |
| O=CCOC(=O)[C@H]1CCSC1 | 21 |
| CC(=O)OC/C=C/C(=O)CS | 48 |
| CS(=O)(=O)[C@H]1CCC=C1C=O | 85 |
| C=C(C)CC(=C=O)S(C)(=O)=O | 165 |